# Calculated vibrations (gas phase, harmonic)

## C=CO[C@@H](Br)/C=C/CC, C7H11BrO

Frequencies (harmonic, cm-1): 52, 62, 94, 123, 166, 199, 212, 266, 303, 314, 379, 424, 556, 625, 658, 706, 752, 853, 857, 903, 966, 985, 992, 1027, 1045, 1110, 1116, 1185, 1194, 1240, 1296, 1298, 1332, 1361, 1382, 1397, 1425, 1448, 1482, 1508, 1517, 1682, 1723, 3026, 3043, 3054, 3104, 3117, 3126, 3136, 3181, 3194, 3224, 3275
Zero-point energy: 103.9 kcal/mol
Entropy at 298.15 K (vibrations below 60 cm^-1 counted as 60): 436.2 J/(mol K)
Rotational constants (GHz): 1.603, 0.598, 0.479

## C=CO[C@@H](Br)/C=C\CC, C7H11BrO

Frequencies (harmonic, cm-1): 25, 49, 94, 129, 152, 170, 230, 276, 298, 334, 400, 478, 564, 622, 651, 707, 778, 804, 858, 887, 963, 984, 995, 1022, 1038, 1096, 1107, 1172, 1198, 1245, 1270, 1300, 1333, 1359, 1374, 1413, 1444, 1453, 1494, 1507, 1516, 1682, 1712, 3040, 3042, 3089, 3118, 3123, 3126, 3153, 3182, 3193, 3226, 3277
Zero-point energy: 104.0 kcal/mol
Entropy at 298.15 K (vibrations below 60 cm^-1 counted as 60): 434.3 J/(mol K)
Rotational constants (GHz): 1.519, 0.738, 0.593

## CC(=O)N[C@@H]1CO[C@@H](COC[C@H](O)c2nsc(O)n2)[C@@H]1S, C11H17N3O5S2

Frequencies (harmonic, cm-1): 32, 48, 51, 70, 73, 80, 102, 112, 136, 151, 161, 197, 213, 217, 247, 261, 270, 286, 291, 303, 317, 357, 378, 405, 414, 444, 460, 477, 481, 508, 569, 599, 620, 624, 640, 664, 688, 713, 764, 777, 799, 820, 828, 860, 875, 913, 949, 969, 980, 990, 1024, 1032, 1035, 1047, 1064, 1082, 1107, 1135, 1152, 1162, 1165, 1179, 1230, 1242, 1246, 1263, 1282, 1298, 1312, 1322, 1326, 1343, 1349, 1362, 1376, 1398, 1406, 1410, 1420, 1431, 1442, 1478, 1484, 1488, 1499, 1513, 1516, 1535, 1571, 1581, 1708, 2700, 3019, 3031, 3047, 3056, 3060, 3066, 3086, 3102, 3108, 3116, 3128, 3139, 3151, 3273, 3655, 3740
Zero-point energy: 186.8 kcal/mol
Entropy at 298.15 K (vibrations below 60 cm^-1 counted as 60): 622.0 J/(mol K)
Rotational constants (GHz): 0.364, 0.255, 0.187